Computed positions (pm), relaxed positions (pm), forces (nN, ±0.014) and work on the way back, half of force times distance (zJ), distorted molecules. Atoms in the order of the SMILES, hydrogens last

**CC#C[C@H](CC=O)N=O**

atom,x (pm),y (pm),z (pm),x0 (pm),y0 (pm),z0 (pm),Fx (nN),Fy (nN),Fz (nN),work (zJ)
C1,-297.0,161.9,-33.4,-306.5,155.9,-30.8,-3.799,-6.113,-1.419,35
C2,-179.8,71.9,-23.7,-186.2,73.7,-25.8,-20.011,13.877,-0.793,77
C3,-86.5,13.4,-21.6,-87.8,4.1,-21.5,20.775,-14.425,0.230,54
C4,37.8,-75.1,-23.0,33.7,-76.3,-20.4,-3.008,1.958,3.538,10
C5,141.0,-17.1,73.4,143.0,-19.7,67.7,5.984,-4.300,-11.766,45
C6,257.7,-115.5,86.9,257.3,-115.5,87.0,-4.028,-7.952,-0.885,1
O7,249.0,-242.6,70.9,250.1,-233.8,64.4,0.148,7.541,0.575,31
N8,74.0,-87.1,-160.2,76.8,-90.6,-166.4,7.360,1.322,-4.150,21
O9,196.7,-54.0,-188.0,190.0,-56.4,-186.1,-6.980,-1.776,2.194,28
H10,-301.1,236.9,36.2,-300.9,236.9,41.7,0.690,3.182,2.383,7
H11,-319.0,195.7,-133.4,-318.5,199.6,-129.8,0.978,0.613,-0.438,1
H12,-396.9,103.4,-12.5,-394.7,96.2,-8.9,3.093,1.014,-0.229,-1
H13,9.3,-177.1,10.5,11.0,-179.4,8.1,0.170,0.702,-0.555,0
H14,104.3,-0.6,159.4,101.6,2.7,166.2,-4.428,2.311,9.966,44
H15,185.6,69.7,26.2,180.8,74.3,27.3,-0.263,0.755,0.428,3
H16,346.5,-75.6,122.0,350.3,-71.6,127.1,3.317,1.294,0.923,11

Sum of the work: 365 zJ. Energy above the relaxed shape: 348 zJ

**FC/C=C/P**

atom,x (pm),y (pm),z (pm),x0 (pm),y0 (pm),z0 (pm),Fx (nN),Fy (nN),Fz (nN),work (zJ)
F1,196.9,88.0,142.3,202.4,85.2,149.0,5.105,-2.826,5.020,35
C2,106.1,121.3,59.8,105.3,128.6,59.2,-4.048,5.459,-8.060,24
C3,-9.7,28.8,46.1,-0.2,24.6,44.6,0.699,-2.073,-0.308,8
C4,-37.6,-19.1,-76.9,-34.0,-28.5,-73.2,-0.496,-1.800,3.490,14
P5,-161.5,-144.4,-99.6,-173.9,-140.4,-102.2,-3.998,1.920,-0.683,30
H6,58.6,214.9,94.7,64.6,221.5,99.4,0.946,0.383,-0.449,3
H7,159.7,143.2,-51.8,154.2,148.8,-36.0,-2.627,-0.901,4.510,40
H8,-61.6,-7.0,141.2,-50.5,-6.0,135.6,1.117,0.882,-2.383,13
H9,18.1,6.5,-162.6,18.7,4.6,-162.2,1.085,0.906,-1.161,-1
H10,-98.3,-250.5,-154.2,-99.1,-252.5,-144.9,1.771,-1.568,-0.385,-1
H11,-179.8,-187.9,31.4,-187.4,-185.9,30.7,0.447,-0.384,0.406,-2

Sum of the work: 163 zJ. Energy above the relaxed shape: 168 zJ

**O=C(CCO)CCC(=O)c1ccccc1**

atom,x (pm),y (pm),z (pm),x0 (pm),y0 (pm),z0 (pm),Fx (nN),Fy (nN),Fz (nN),work (zJ)
O1,9.5,-205.6,133.1,30.0,-198.4,143.6,6.484,9.851,5.567,131
C2,79.0,-98.7,193.8,81.5,-100.5,194.0,-1.371,-7.188,-7.381,4
C3,65.8,-68.5,337.2,53.0,-59.2,336.0,-16.575,3.834,-22.989,138
C4,-31.6,-144.9,389.2,-47.7,-150.0,404.0,-15.559,-4.055,3.990,165
O5,-0.4,-275.7,404.4,-0.6,-283.0,414.4,1.512,-3.314,1.911,21
C6,175.6,-10.4,102.6,181.2,-17.3,116.0,3.036,-2.255,15.195,118
C7,127.1,-10.7,-23.6,142.0,-7.4,-30.1,13.079,-11.890,-8.979,107
C8,33.6,74.4,-46.3,10.4,66.2,-45.1,-17.106,0.596,-9.467,190
O9,-28.2,97.3,48.2,-49.3,105.5,53.3,-7.490,7.482,9.664,134
C10,-62.7,82.8,-186.3,-44.1,89.4,-181.9,15.835,-3.856,3.279,142
C11,-154.6,168.8,-190.6,-164.6,158.8,-194.6,-10.697,2.905,-6.550,52
C12,-220.2,181.4,-328.2,-218.5,182.4,-320.2,-1.149,2.216,4.345,18
C13,-156.3,146.4,-439.2,-152.6,136.8,-434.1,9.367,-2.909,3.630,41
C14,-10.1,85.0,-425.1,-32.8,67.4,-422.1,-7.635,-1.396,-0.501,98
C15,15.5,43.0,-296.8,21.4,43.7,-296.3,6.948,-2.627,-2.586,19
H16,126.5,-65.2,394.6,147.6,-58.6,390.9,23.398,0.805,18.004,216
H17,25.0,29.5,334.4,17.1,44.0,333.0,-0.450,2.361,-0.299,19
H18,-142.6,-142.8,334.8,-142.3,-146.5,349.4,4.450,0.731,0.997,7
H19,-63.2,-102.4,486.0,-66.0,-115.5,505.5,0.618,-0.878,0.271,8
H20,16.9,-314.0,318.8,4.5,-315.7,324.2,-0.228,0.089,-0.718,-1
H21,199.7,86.6,158.2,189.9,81.5,161.0,-2.061,-1.150,-1.692,11
H22,277.3,-52.0,123.8,278.2,-66.7,125.4,-1.062,-0.942,-1.517,5
H23,198.6,43.0,-73.3,218.7,44.1,-88.1,5.585,1.044,-3.884,85
H24,133.7,-119.2,-68.6,130.7,-107.2,-72.9,-1.379,3.731,0.742,23
H25,-215.0,183.6,-106.5,-214.1,193.1,-105.0,-0.782,1.859,2.083,10
H26,-320.2,227.1,-336.0,-311.8,236.2,-329.6,0.907,-0.406,0.390,3
H27,-181.0,155.3,-536.3,-194.7,155.3,-532.0,-2.541,0.850,-4.553,8
H28,18.9,31.3,-518.8,18.4,31.8,-510.4,1.057,1.554,1.672,7
H29,130.8,-20.6,-279.4,114.5,-10.6,-288.0,-6.193,2.953,-0.623,68

Sum of the work: 1847 zJ. Energy above the relaxed shape: 1838 zJ

**CCc1ccc(B(O)O)cc1**

atom,x (pm),y (pm),z (pm),x0 (pm),y0 (pm),z0 (pm),Fx (nN),Fy (nN),Fz (nN),work (zJ)
C1,-159.2,-314.9,-8.0,-158.8,-300.8,-4.5,8.010,15.852,6.675,125
C2,-153.3,-197.3,-118.4,-155.2,-189.0,-108.8,-6.270,6.649,9.722,80
C3,-74.1,-72.5,-51.6,-70.0,-73.8,-63.5,-2.410,-5.610,-4.401,25
C4,55.7,-69.5,-80.3,67.9,-74.7,-84.3,14.010,-2.165,-2.605,96
C5,153.2,26.6,-35.1,147.7,29.0,-38.1,-4.067,3.306,1.127,13
C6,102.0,148.3,36.2,92.7,137.8,30.8,-1.887,-11.817,-5.163,85
B7,181.4,254.9,81.0,185.3,253.0,81.3,10.223,3.490,0.849,17
O8,149.4,357.8,154.9,141.3,360.9,153.0,-4.485,3.135,2.139,21
O9,319.6,251.7,57.9,318.3,246.5,52.9,-0.745,-1.022,-0.763,5
C10,-29.0,133.6,59.4,-45.6,137.8,51.1,-9.735,3.117,0.913,84
C11,-122.6,32.7,16.5,-125.8,34.1,4.9,3.782,1.778,0.923,-10
H12,-51.1,-332.7,7.1,-58.4,-338.4,14.6,-1.438,-1.720,0.078,10
H13,-222.8,-373.7,-42.6,-220.8,-383.7,-38.1,-7.916,-9.762,-3.628,33
H14,-197.3,-254.6,98.1,-199.0,-263.8,89.8,1.419,-3.363,-4.745,34
H15,-122.1,-235.1,-206.8,-116.1,-228.3,-202.8,2.105,-0.852,-4.478,-6
H16,-262.5,-141.9,-126.0,-256.6,-154.0,-128.4,3.590,-3.160,-0.494,30
H17,119.6,-155.3,-144.6,113.0,-157.6,-137.6,-3.860,3.112,2.616,18
H18,258.9,32.1,-56.1,254.4,26.7,-55.6,0.020,-1.191,-0.571,3
H19,52.5,355.6,163.4,47.2,359.8,170.0,0.763,0.815,0.664,2
H20,363.5,326.2,99.1,365.7,322.0,88.5,-0.159,0.043,-0.005,0
H21,-94.1,221.7,96.5,-93.7,219.8,103.3,2.285,-1.670,-0.044,2
H22,-225.0,40.8,23.4,-232.7,36.9,21.7,-3.233,1.029,1.193,9

Sum of the work: 677 zJ. Energy above the relaxed shape: 683 zJ

**BrC/N=C\c1cccs1**

atom,x (pm),y (pm),z (pm),x0 (pm),y0 (pm),z0 (pm),Fx (nN),Fy (nN),Fz (nN),work (zJ)
Br1,228.5,-207.2,152.1,228.5,-207.2,152.1,-0.013,0.003,-0.001,0
C2,38.3,-237.2,114.6,38.3,-237.2,114.6,0.009,-0.014,0.021,0
N3,-43.2,-142.9,184.7,-43.2,-142.9,184.7,0.019,-0.008,-0.025,0
C4,-67.6,-28.1,133.9,-67.6,-28.1,133.9,-0.043,0.061,-0.001,0
C5,-26.2,37.7,10.5,-26.2,37.7,10.5,-0.064,0.487,-0.363,0
C6,-79.5,159.1,-27.9,-79.5,159.1,-27.9,0.119,1.690,-1.786,0
C7,-30.4,214.4,-154.0,-28.0,207.0,-150.2,3.475,-10.340,4.785,52
C8,64.4,121.3,-203.7,64.4,121.3,-203.7,-1.758,2.487,0.226,0
S9,89.5,-15.8,-105.6,89.5,-15.8,-105.6,-0.174,0.530,-0.259,0
H10,28.4,-235.1,6.2,28.4,-235.1,6.2,0.001,0.008,-0.019,0
H11,19.4,-336.8,152.5,19.4,-336.8,152.5,-0.002,0.008,-0.004,0
H12,-133.7,35.0,192.9,-133.7,35.0,192.9,-0.007,0.007,0.000,0
H13,-153.4,210.7,31.7,-153.4,210.7,31.7,-0.038,-0.120,0.176,0
H14,-57.1,299.9,-196.4,-57.1,299.9,-196.4,-1.673,5.374,-2.676,0
H15,120.4,132.7,-295.0,120.4,132.7,-295.0,0.151,-0.176,-0.070,0

Sum of the work: 52 zJ. Energy above the relaxed shape: 50 zJ

**CCSC(=O)CSC**

atom,x (pm),y (pm),z (pm),x0 (pm),y0 (pm),z0 (pm),Fx (nN),Fy (nN),Fz (nN),work (zJ)
C1,56.6,239.8,-78.8,65.2,242.6,-95.3,4.020,-8.718,-9.728,85
C2,-82.5,219.7,-116.5,-80.5,205.9,-116.1,8.556,-25.264,2.537,183
S3,-141.4,109.4,26.6,-151.0,118.2,25.1,-6.574,16.008,2.770,100
C4,-98.6,-27.3,-11.8,-87.9,-43.6,-7.8,12.979,-21.583,-7.680,230
O5,-19.2,-79.5,-111.2,-24.7,-72.2,-106.8,-5.546,5.094,4.231,43
C6,-111.6,-140.5,96.6,-117.5,-143.3,101.7,-3.179,-2.032,0.060,12
S7,24.6,-154.9,235.1,22.9,-154.6,214.9,-0.432,-1.052,-6.807,69
C8,146.3,-241.8,106.9,142.3,-235.5,107.1,3.354,11.020,1.692,28
H9,93.3,281.4,-170.4,103.1,295.9,-182.6,1.513,1.697,-0.599,23
H10,124.2,141.3,-79.7,125.2,153.0,-81.3,-3.014,2.855,0.840,15
H11,77.5,294.5,-3.2,77.3,306.4,-8.0,1.765,5.902,8.118,15
H12,-85.4,136.5,-206.1,-93.1,141.3,-202.7,-0.182,3.786,3.165,15
H13,-120.9,297.0,-133.3,-142.9,294.1,-129.0,-11.105,17.832,-3.337,89
H14,-204.7,-116.1,149.6,-202.7,-111.7,161.8,0.335,-0.498,0.674,3
H15,-138.7,-248.7,39.3,-137.6,-240.5,57.1,2.109,4.838,2.453,43
H16,238.6,-244.0,162.6,232.4,-249.3,166.4,0.258,-1.274,-0.057,2
H17,103.4,-320.1,71.4,105.1,-332.6,75.0,-4.012,-9.079,-1.700,50
H18,166.7,-189.0,5.4,164.4,-174.0,20.3,-0.849,0.468,3.370,30

Sum of the work: 1037 zJ. Energy above the relaxed shape: 989 zJ